Distorted molecules, calculated positions (Å), relaxed positions (Å), forces (eV/Å, ±0.009) and work on the way back, half of force times distance (eV). Atoms in the order of the SMILES, hydrogens last

## O=CC[C@@H](O)Cc1ccccc1

atom x y z x0 y0 z0 Fx Fy Fz work
O1 -1.371 -1.470 -3.443 -1.379 -1.454 -3.445 0.460 0.488 0.244 0.002
C2 -0.452 -0.716 -3.178 -0.457 -0.709 -3.201 0.203 -0.010 -0.984 0.011
C3 0.234 -0.629 -1.825 0.218 -0.614 -1.865 0.568 0.122 -1.397 0.024
C4 -0.399 -1.500 -0.762 -0.428 -1.489 -0.803 -1.805 0.758 -1.428 0.060
O5 -0.399 -2.842 -1.177 -0.382 -2.854 -1.177 1.011 -0.492 1.313 0.012
C6 0.314 -1.360 0.531 0.280 -1.380 0.540 0.239 -1.622 1.568 0.019
C7 0.294 0.028 1.102 0.244 0.013 1.105 -3.936 -1.399 0.341 0.109
C8 1.364 0.805 1.130 1.379 0.822 1.108 3.407 1.163 -0.661 0.043
C9 1.340 2.116 1.594 1.329 2.123 1.599 -1.572 0.799 0.742 0.013
C10 0.133 2.673 2.090 0.137 2.635 2.095 -0.205 -4.278 -1.296 0.078
C11 -1.053 1.853 2.121 -1.003 1.836 2.100 3.529 -1.119 -1.659 0.115
C12 -0.954 0.543 1.595 -0.948 0.537 1.610 0.103 0.540 0.561 0.003
H13 -0.028 -0.041 -4.023 -0.061 -0.048 -3.990 -0.489 -0.733 1.214 0.031
H14 0.202 0.438 -1.589 0.223 0.438 -1.564 0.218 -0.030 0.304 0.006
H15 1.310 -0.913 -2.022 1.268 -0.899 -2.004 -0.913 0.304 0.351 0.024
H16 -1.478 -1.160 -0.671 -1.469 -1.171 -0.681 1.023 -0.199 0.153 0.005
H17 -0.934 -2.941 -1.947 -0.917 -2.934 -1.974 -0.617 0.224 -0.814 0.007
H18 -0.184 -2.081 1.239 -0.204 -2.081 1.221 0.438 0.708 -0.499 0.000
H19 1.339 -1.767 0.403 1.313 -1.712 0.414 -0.394 0.473 0.073 0.019
H20 2.308 0.388 0.718 2.311 0.426 0.726 -0.608 0.446 0.420 0.009
H21 2.235 2.703 1.587 2.222 2.732 1.597 0.273 0.218 -0.004 0.001
H22 0.073 3.609 2.467 0.094 3.644 2.475 0.076 2.847 0.997 0.055
H23 -1.950 2.229 2.471 -1.934 2.224 2.491 -1.566 0.608 0.685 -0.007
H24 -1.851 -0.091 1.647 -1.836 -0.082 1.626 0.557 0.183 -0.226 0.007

Sum of the work: 0.645 eV. Energy above the relaxed shape: 0.638 eV

## N[C@@H](O)[C@@H](O)C[C@@H]1CO1

atom x y z x0 y0 z0 Fx Fy Fz work
N1 1.793 1.916 -0.849 1.752 1.867 -0.969 -13.690 -3.731 -2.204 0.504
C2 1.087 0.716 -0.408 1.102 0.692 -0.459 2.204 -2.035 -1.713 0.085
O3 1.965 -0.006 0.511 1.921 0.022 0.482 1.746 6.611 -1.010 0.069
C4 -0.256 1.101 0.175 -0.218 1.135 0.168 3.663 -2.858 2.650 0.012
O5 -0.991 1.625 -0.747 -1.044 1.692 -0.839 -1.795 3.431 -5.956 0.436
C6 -0.974 -0.078 0.889 -0.990 0.006 0.829 -1.626 2.174 -4.467 0.238
C7 -1.117 -1.274 -0.072 -1.139 -1.196 -0.053 -2.731 4.222 -0.764 0.187
C8 -1.288 -2.567 0.498 -1.191 -2.543 0.506 1.424 -1.348 2.992 0.065
O9 -0.042 -2.051 -0.081 0.014 -2.066 -0.106 2.529 -2.408 -0.202 0.091
H10 2.130 2.411 -0.240 2.089 2.424 -0.192 3.694 6.631 9.047 0.185
H11 2.458 1.647 -1.303 2.558 1.611 -1.523 9.338 -3.820 -7.231 1.331
H12 1.004 -0.022 -1.365 0.886 0.035 -1.305 -0.198 1.913 1.915 0.124
H13 1.575 -0.778 0.584 1.580 -0.878 0.553 -2.719 -6.249 0.809 0.293
H14 0.085 1.888 0.792 0.017 1.889 0.932 -0.028 0.701 2.212 0.156
H15 -0.348 2.200 -1.341 -0.462 2.242 -1.377 -1.934 -1.589 1.659 0.047
H16 -0.558 -0.267 1.785 -0.488 -0.288 1.750 1.655 -1.198 2.844 0.021
H17 -1.923 0.392 1.068 -1.980 0.387 1.089 -0.883 -0.226 0.252 0.028
H18 -1.565 -1.050 -1.119 -1.589 -1.030 -1.025 0.563 -0.183 1.919 0.082
H19 -1.129 -2.721 1.674 -1.135 -2.666 1.581 -0.848 0.315 -2.861 0.144
H20 -1.670 -3.366 -0.101 -1.686 -3.334 -0.040 -0.366 -0.354 0.107 0.001

Sum of the work: 4.099 eV. Energy above the relaxed shape: 3.769 eV

## C[S@@](=O)[C@H]1O[C@@H]1N

atom x y z x0 y0 z0 Fx Fy Fz work
C1 -0.754 -1.979 1.079 -0.820 -2.019 0.965 -8.250 -0.878 0.005 0.290
S2 -0.354 -0.396 1.657 -0.258 -0.414 1.538 -5.771 1.466 -5.888 0.060
O3 0.904 -0.658 2.112 0.966 -0.637 2.340 8.846 -0.751 4.733 0.806
C4 0.221 0.073 -0.346 0.299 0.116 -0.092 14.064 -10.906 16.402 2.397
O5 -0.616 0.296 -1.080 -0.741 0.310 -1.042 -12.744 1.575 -14.367 0.535
C6 0.125 1.329 -0.558 0.017 1.462 -0.554 -2.814 12.968 4.029 1.022
N7 1.059 2.272 -1.180 0.886 2.142 -1.415 0.529 -5.339 -3.219 0.680
H8 -1.421 -2.491 1.879 -1.238 -2.537 1.824 1.748 0.323 -0.848 0.176
H9 0.038 -2.513 0.755 0.039 -2.565 0.577 2.728 -1.542 -0.632 0.098
H10 -1.610 -2.035 0.229 -1.579 -1.873 0.198 1.965 0.685 1.369 0.065
H11 1.272 -0.421 -0.302 1.191 -0.417 -0.418 -1.729 -0.416 -0.792 0.115
H12 -0.705 1.926 0.409 -0.579 2.109 0.076 2.805 -1.216 -3.181 0.595
H13 0.570 2.569 -1.977 0.399 2.809 -1.996 -2.087 2.726 -0.814 0.513
H14 1.408 1.546 -2.063 1.418 1.514 -1.999 0.710 1.306 3.206 0.085

Sum of the work: 7.436 eV. Energy above the relaxed shape: 7.265 eV

## CC#C/C=N\C(=O)CCl

atom x y z x0 y0 z0 Fx Fy Fz work
C1 2.438 1.731 -0.657 2.425 1.736 -0.680 -1.259 -0.066 -1.948 0.030
C2 1.267 1.316 0.108 1.285 1.309 0.119 -1.725 -0.715 1.543 -0.005
C3 0.293 0.951 0.779 0.340 0.934 0.773 2.847 0.985 -2.062 0.065
C4 -0.803 0.506 1.523 -0.784 0.504 1.539 -1.068 -0.449 0.965 -0.002
N5 -1.388 -0.633 1.387 -1.378 -0.620 1.416 0.000 1.473 0.872 0.022
C6 -0.942 -1.562 0.510 -0.917 -1.582 0.511 3.161 -2.676 0.448 0.066
O7 0.045 -2.314 0.772 0.027 -2.300 0.729 -2.841 2.044 -0.986 0.061
C8 -1.813 -1.766 -0.693 -1.806 -1.786 -0.698 1.394 -0.189 -0.529 0.008
Cl9 -2.115 -0.264 -1.560 -2.097 -0.262 -1.570 -0.132 0.349 -0.149 0.000
H10 2.572 2.802 -0.621 2.567 2.811 -0.606 0.033 0.265 0.162 0.002
H11 3.334 1.250 -0.340 3.331 1.241 -0.336 0.547 -0.448 0.306 0.002
H12 2.250 1.476 -1.754 2.270 1.475 -1.726 0.368 0.222 1.398 0.023
H13 -1.168 1.179 2.310 -1.169 1.190 2.285 -0.020 -0.319 -0.349 0.003
H14 -2.731 -2.168 -0.373 -2.772 -2.170 -0.381 -1.170 -0.464 0.254 0.023
H15 -1.296 -2.444 -1.368 -1.319 -2.480 -1.372 -0.138 -0.011 0.075 0.002

Sum of the work: 0.301 eV. Energy above the relaxed shape: 0.313 eV

## C=CCC[C@@H](F)CCO

atom x y z x0 y0 z0 Fx Fy Fz work
C1 -0.466 3.598 -0.011 -0.603 3.615 -0.089 -2.407 4.504 -7.603 0.500
C2 -0.530 2.813 -1.154 -0.303 2.944 -1.201 1.537 5.676 -0.670 0.562
C3 -0.188 1.445 -1.152 -0.007 1.478 -1.295 12.124 5.822 7.188 0.679
C4 0.012 0.705 0.167 -0.057 0.726 0.024 -9.176 -7.069 -12.960 1.169
C5 0.296 -0.696 -0.179 0.236 -0.747 -0.141 3.237 -0.050 3.595 -0.028
F6 1.646 -0.663 -0.774 1.523 -0.886 -0.685 -1.528 -0.799 1.207 0.237
C7 0.211 -1.375 1.335 0.201 -1.516 1.161 1.230 -4.264 -6.472 0.858
C8 0.486 -2.895 1.095 0.426 -2.998 0.967 -1.871 -3.618 -2.039 0.373
O9 -0.665 -3.546 0.128 -0.680 -3.506 0.230 -0.570 14.881 3.785 0.495
H10 -0.423 3.107 0.833 -0.661 3.132 0.876 0.102 -1.641 4.726 0.069
H11 -0.810 4.825 -0.198 -0.800 4.678 -0.120 1.423 -3.857 1.170 0.336
H12 -0.332 3.379 -2.266 -0.260 3.489 -2.137 -1.326 -1.516 3.139 0.071
H13 1.013 1.509 -1.720 0.978 1.345 -1.747 -3.109 -0.392 1.446 0.067
H14 -0.617 1.014 -1.767 -0.715 1.024 -1.996 -7.580 -7.918 -10.164 1.496
H15 0.559 1.177 0.618 0.662 1.149 0.730 10.759 7.999 9.371 0.967
H16 -0.939 0.750 0.446 -1.049 0.822 0.473 -3.913 -0.034 2.558 0.249
H17 -0.279 -1.253 -0.875 -0.446 -1.200 -0.863 -0.817 -0.034 -0.376 0.065
H18 -0.805 -1.320 1.566 -0.772 -1.365 1.633 -1.212 0.687 1.372 0.011
H19 1.058 -1.201 1.891 0.966 -1.113 1.826 1.168 1.805 1.897 -0.036
H20 0.422 -3.557 2.011 0.498 -3.492 1.940 0.275 1.049 -0.854 0.075
H21 1.321 -3.239 0.412 1.360 -3.162 0.425 -0.212 1.298 1.457 0.055
H22 -0.596 -4.343 -0.022 -0.495 -4.414 -0.011 1.863 -12.526 -1.773 0.529

Sum of the work: 8.798 eV. Energy above the relaxed shape: 8.610 eV

## CC(=O)OOC(=O)Cc1ccc(F)cc1

atom x y z x0 y0 z0 Fx Fy Fz work
C1 -0.856 -4.306 -1.276 -0.847 -4.222 -1.375 0.735 6.127 -7.891 0.651
C2 -0.128 -2.998 -0.901 -0.128 -2.998 -0.901 -0.333 -1.146 0.716 0.000
O3 -0.106 -2.542 0.200 -0.106 -2.542 0.200 0.081 0.322 0.054 0.000
O4 0.514 -2.435 -1.981 0.514 -2.435 -1.981 -0.244 -0.370 -0.098 0.000
O5 1.155 -1.215 -1.596 1.155 -1.215 -1.596 -0.081 -0.057 0.037 0.000
C6 0.238 -0.186 -1.575 0.238 -0.186 -1.575 -0.036 0.024 -0.011 0.000
O7 -0.917 -0.314 -1.827 -0.917 -0.314 -1.827 0.009 -0.004 0.003 0.000
C8 0.963 1.073 -1.172 0.963 1.073 -1.172 0.013 0.021 -0.006 0.000
C9 0.469 1.585 0.160 0.469 1.585 0.160 -0.015 -0.032 0.018 0.000
C10 0.354 0.724 1.253 0.354 0.724 1.253 -0.001 0.020 -0.013 0.000
C11 -0.080 1.199 2.483 -0.080 1.199 2.483 0.013 -0.031 0.009 0.000
C12 -0.392 2.541 2.604 -0.392 2.541 2.604 -0.013 0.009 0.005 0.000
F13 -0.812 3.004 3.793 -0.812 3.004 3.793 0.002 0.004 -0.003 0.000
C14 -0.295 3.419 1.542 -0.295 3.419 1.542 0.005 0.000 0.011 0.000
C15 0.136 2.927 0.315 0.136 2.927 0.315 0.002 0.001 0.000 0.000
H16 -0.926 -4.921 -0.550 -0.926 -4.921 -0.550 -0.438 -4.082 4.918 0.000
H17 -0.341 -4.677 -2.221 -0.341 -4.677 -2.221 -0.612 -0.076 1.438 0.000
H18 -1.845 -3.921 -1.687 -1.845 -3.921 -1.687 0.904 -0.743 0.828 0.000
H19 0.768 1.810 -1.950 0.768 1.810 -1.950 0.006 -0.009 0.005 0.000
H20 2.034 0.880 -1.143 2.034 0.880 -1.143 0.007 0.001 0.003 0.000
H21 0.583 -0.328 1.141 0.583 -0.328 1.141 -0.001 -0.005 -0.001 0.000
H22 -0.181 0.545 3.337 -0.181 0.545 3.337 0.001 0.008 -0.011 0.000
H23 -0.557 4.457 1.678 -0.557 4.457 1.678 -0.004 0.008 0.000 0.000
H24 0.210 3.599 -0.529 0.210 3.599 -0.529 -0.001 0.009 -0.011 0.000

Sum of the work: 0.651 eV. Energy above the relaxed shape: 0.595 eV